## Proton affinities, calculated (isolated molecules, 298.15 K, machine-learned potential, ±2 kJ/mol)

### C=Cc1cccc2ccc(C#N)cc12

ion formed: atom | proton affinity (kJ/mol)
C=Cc1cccc2ccc(C#[NH+])cc12: N | 831

### C=Cc1cccc2ccc(C(C)=O)cc12

C=Cc1cccc2ccc(C(C)=[OH+])cc12: O | 878